Calculated proton affinities of CC=CC=CC=CNC(C)=O (isolated molecules, 298.15 K, from a machine-learned potential, ±0.5 kcal/mol)

ion formed: atom; proton affinity (kcal/mol)
CC=CC=CC=CNC(C)=[OH+]: O; 215.8